Electron affinities of radicals (computed, gas phase, 298.15 K, machine-learned potential, ±0.4 kcal/mol)

radical: anion; electron affinity (kcal/mol)
- [NH]CCCC(F)F: [NH-]CCCC(F)F; 25.3
- [NH]CCCC1CCC1: [NH-]CCCC1CCC1; 17.4